Reaction enthalpies from bond strengths (calculated, isolated molecules, 298.15 K, bond dissociation enthalpies in kcal/mol, ±0.6 kcal/mol)

O=CCC1CNC(OC(F)(F)F)N1 + Cl → O=CCl + CC1CNC(OC(F)(F)F)N1: ΔH 4.7 kcal/mol
  broken: C-C in O=CCC1CNC(OC(F)(F)F)N1 84.7, Cl-H in Cl 103.0
  formed: C-Cl in O=CCl 82.9, C-H in CC1CNC(OC(F)(F)F)N1 100.1